# Geometry, computed (isolated molecules, Å, at the energy minimum)

40
C12H19N3O6
O 2.86 -0.06 1.95
H 1.75 -3.15 1.86
H 0.64 0.94 -3.18
H 1.15 -0.66 -3.71
H -1.12 -0.70 -2.60
C -0.38 0.15 -0.75
H -2.87 -0.25 2.45
C 2.04 0.78 -0.93
O 1.96 2.76 -2.33
H 0.76 -1.81 0.37
H 0.84 1.01 0.83
C -3.07 0.65 1.87
C -1.77 2.26 0.54
C 0.93 0.28 0.03
N -2.00 0.87 0.92
O -0.64 -2.95 -0.23
H 0.08 -1.71 -1.80
H 2.98 0.67 -0.40
C -1.56 -0.18 0.16
N -1.84 -2.64 -0.20
C -2.25 -1.35 0.25
C 1.91 2.26 -1.24
O 1.75 2.99 -0.12
C 2.24 -1.05 1.58
H 2.60 -2.36 3.21
O -2.73 -3.43 -0.49
H -4.04 0.53 1.38
H 1.76 3.92 -0.40
H 3.48 -2.76 1.74
C 2.52 -2.42 2.13
H -0.71 2.49 0.47
N 1.29 -0.99 0.62
H -2.26 2.51 -0.41
H -0.60 1.15 -1.13
H -2.20 2.89 1.31
H -3.12 1.49 2.55
C 0.92 -0.06 -2.84
O 2.13 0.01 -2.10
H -3.23 -1.41 0.67
C -0.19 -0.69 -2.02
SMILES: CC(=O)N[C@H]1[C@H](C(=O)O)OCC[C@H]1/C(=C\[N+](=O)[O-])N(C)C